Computed enthalpies of homolysis (gas phase, 298.15 K, machine-learned potential, ±0.5 kcal/mol)

COP(=O)(OC)OC=CCN

bond: radicals formed | enthalpy of homolysis (kcal/mol)
O-P: C[O] (methoxy radical) + CO[P](=O)OC=CCN | 113.5
C-H: COP(=O)(OC)O[C]=CCN + [H] (hydrogen atom) | 112.0
C-H: COP(=O)(OC)OC=[C]CN + [H] (hydrogen atom) | 111.7
C-O: COP([O])(=O)OC + [CH]=CCN | 103.7
N-H: COP(=O)(OC)OC=CC[NH] + [H] (hydrogen atom) | 100.2
C-H: [CH2]OP(=O)(OC)OC=CCN + [H] (hydrogen atom) | 100.0
C-C: [CH]=COP(=O)(OC)OC + [CH2]N | 96.5
C-O: [CH3] (methyl radical) + COP([O])(=O)OC=CCN | 90.8
O-P: CO[P](=O)OC + NCC=C[O] | 87.1
C-H: COP(=O)(OC)OC=C[CH]N + [H] (hydrogen atom) | 78.4
C-N: [CH2]C=COP(=O)(OC)OC + [NH2] (amino radical) | 70.1

COP(=O)(OC)OC=CCO

O-P: C[O] (methoxy radical) + CO[P](=O)OC=CCO | 114.5
C-H: COP(=O)(OC)OC=[C]CO + [H] (hydrogen atom) | 111.1
C-H: COP(=O)(OC)O[C]=CCO + [H] (hydrogen atom) | 110.6
O-H: COP(=O)(OC)OC=CC[O] + [H] (hydrogen atom) | 108.9
C-O: COP([O])(=O)OC + [CH]=CCO | 106.6
C-C: [CH]=COP(=O)(OC)OC + [CH2]O | 103.5
C-H: [CH2]OP(=O)(OC)OC=CCO + [H] (hydrogen atom) | 100.3
C-O: [CH3] (methyl radical) + COP([O])(=O)OC=CCO | 93.7
O-P: CO[P](=O)OC + [O]C=CCO | 91.0
C-H: COP(=O)(OC)OC=C[CH]O + [H] (hydrogen atom) | 84.4
C-O: [CH2]C=COP(=O)(OC)OC + [OH] (hydroxyl radical) | 81.3

COP(=O)(OC)OC=CCc1ccccc1

O-P: C[O] (methoxy radical) + CO[P](=O)OC=CCc1ccccc1 | 113.0
C-H: COP(=O)(OC)OC=CCc1cc[c]cc1 + [H] (hydrogen atom) | 113.0
C-H: COP(=O)(OC)OC=CCc1[c]cccc1 + [H] (hydrogen atom) | 112.5
C-H: COP(=O)(OC)OC=CCc1c[c]ccc1 + [H] (hydrogen atom) | 112.5
C-H: COP(=O)(OC)OC=[C]Cc1ccccc1 + [H] (hydrogen atom) | 111.8
C-H: COP(=O)(OC)O[C]=CCc1ccccc1 + [H] (hydrogen atom) | 111.8
C-O: COP([O])(=O)OC + [CH]=CCc1ccccc1 | 104.8
C-H: [CH2]OP(=O)(OC)OC=CCc1ccccc1 + [H] (hydrogen atom) | 100.8
C-C: [CH]=COP(=O)(OC)OC + [CH2]c1ccccc1 (benzyl radical) | 92.7
C-O: [CH3] (methyl radical) + COP([O])(=O)OC=CCc1ccccc1 | 91.7
C-C: [CH2]C=COP(=O)(OC)OC + [c]1ccccc1 (phenyl radical) | 88.2
O-P: CO[P](=O)OC + [O]C=CCc1ccccc1 | 87.2
C-H: COP(=O)(OC)OC=C[CH]c1ccccc1 + [H] (hydrogen atom) | 82.1

COP(=O)(OC)OC=CF

C-F: [CH]=COP(=O)(OC)OC + [F] (fluorine atom) | 123.0
C-H: COP(=O)(OC)OC=[C]F + [H] (hydrogen atom) | 116.0
C-H: COP(=O)(OC)O[C]=CF + [H] (hydrogen atom) | 114.2
O-P: C[O] (methoxy radical) + CO[P](=O)OC=CF | 112.9
C-O: COP([O])(=O)OC + [CH]=CF | 103.1
C-H: [CH2]OP(=O)(OC)OC=CF + [H] (hydrogen atom) | 100.4
C-O: [CH3] (methyl radical) + COP([O])(=O)OC=CF | 91.5
O-P: CO[P](=O)OC + [O]C=CF | 85.2